Effects of one substituent (calculated, gas phase, 298.15 K, from a machine-learned potential, ±0.02 eV):

**Bond dissociation enthalpy**

substituent: molecule, product, bond dissociation enthalpy (eV)
- acetoxy: CC(=O)OC1CC(=O)N(CO)C1, CC(=O)O[C]1CC(=O)N(CO)C1 + [H], 4.323
- phenyl: O=C1CC(c2ccccc2)CN1CO, O=C1C[C](c2ccccc2)CN1CO + [H], 3.690
- methyl: CC1CC(=O)N(CO)C1, C[C]1CC(=O)N(CO)C1 + [H], 4.182
- methoxy: COC1CC(=O)N(CO)C1, CO[C]1CC(=O)N(CO)C1 + [H], 4.129
- acetamido: CC(=O)NC1CC(=O)N(CO)C1, CC(=O)N[C]1CC(=O)N(CO)C1 + [H], 4.037
- isopropyl: CC(C)C1CC(=O)N(CO)C1, CC(C)[C]1CC(=O)N(CO)C1 + [H], 4.219
- methylsulfonyl: CS(=O)(=O)C1CC(=O)N(CO)C1, CS(=O)(=O)[C]1CC(=O)N(CO)C1 + [H], 4.239
- ethynyl: C#CC1CC(=O)N(CO)C1, C#C[C]1CC(=O)N(CO)C1 + [H], 3.759
- hydroxy: O=C1CC(O)CN1CO, O=C1C[C](O)CN1CO + [H], 4.143
- aminomethyl: NCC1CC(=O)N(CO)C1, NC[C]1CC(=O)N(CO)C1 + [H], 4.208
- tert-butyl: CC(C)(C)C1CC(=O)N(CO)C1, CC(C)(C)[C]1CC(=O)N(CO)C1 + [H], 4.165
- vinyl: C=CC1CC(=O)N(CO)C1, C=C[C]1CC(=O)N(CO)C1 + [H], 3.613
- methoxycarbonyl: COC(=O)C1CC(=O)N(CO)C1, COC(=O)[C]1CC(=O)N(CO)C1 + [H], 3.931
- fluoro: O=C1CC(F)CN1CO, O=C1C[C](F)CN1CO + [H], 4.356
- nitro: O=C1CC([N+](=O)[O-])CN1CO, O=C1C[C]([N+](=O)[O-])CN1CO + [H], 4.085
- H: O=C1CCCN1CO, O=C1C[CH]CN1CO + [H], 4.267
- cyano: N#CC1CC(=O)N(CO)C1, N#C[C]1CC(=O)N(CO)C1 + [H], 3.905
- benzyl: O=C1CC(Cc2ccccc2)CN1CO, O=C1C[C](Cc2ccccc2)CN1CO + [H], 4.217
- carboxy: O=C(O)C1CC(=O)N(CO)C1, O=C(O)[C]1CC(=O)N(CO)C1 + [H], 3.917
- chloro: O=C1CC(Cl)CN1CO, O=C1C[C](Cl)CN1CO + [H], 4.180
- acetyl: CC(=O)C1CC(=O)N(CO)C1, CC(=O)[C]1CC(=O)N(CO)C1 + [H], 3.826
- ethyl: CCC1CC(=O)N(CO)C1, CC[C]1CC(=O)N(CO)C1 + [H], 4.200
- methylthio: CSC1CC(=O)N(CO)C1, CS[C]1CC(=O)N(CO)C1 + [H], 3.975
- carbamoyl: NC(=O)C1CC(=O)N(CO)C1, NC(=O)[C]1CC(=O)N(CO)C1 + [H], 3.963
- mercapto: O=C1CC(S)CN1CO, O=C1C[C](S)CN1CO + [H], 4.021
- cyclopropyl: O=C1CC(C2CC2)CN1CO, O=C1C[C](C2CC2)CN1CO + [H], 4.123
- dimethylamino: CN(C)C1CC(=O)N(CO)C1, CN(C)[C]1CC(=O)N(CO)C1 + [H], 3.960
- bromo: O=C1CC(Br)CN1CO, O=C1C[C](Br)CN1CO + [H], 4.214
- formyl: O=CC1CC(=O)N(CO)C1, O=C[C]1CC(=O)N(CO)C1 + [H], 3.818
- trifluoromethyl: O=C1CC(C(F)(F)F)CN1CO, O=C1C[C](C(F)(F)F)CN1CO + [H], 4.314
- amino: NC1CC(=O)N(CO)C1, N[C]1CC(=O)N(CO)C1 + [H], 3.966
- hydroxymethyl: O=C1CC(CO)CN1CO, O=C1C[C](CO)CN1CO + [H], 4.255

**Deprotonation enthalpy**

substituent: molecule, product, deprotonation enthalpy (eV)
- methoxycarbonyl: C=CCC(=O)N(C)CC(=O)OC, C=CCC(=O)N(C)[CH-]C(=O)OC, 15.427
- nitro: C=CCC(=O)N(C)C[N+](=O)[O-], C=CCC(=O)N(C)[CH-][N+](=O)[O-], 14.874
- carbamoyl: C=CCC(=O)N(C)CC(N)=O, C=CCC(=O)N(C)[CH-]C(N)=O, 15.664
- methylsulfinyl: C=CCC(=O)N(C)CS(C)=O, C=CCC(=O)N(C)[CH-]S(C)=O, 15.734
- cyano: C=CCC(=O)N(C)CC#N, C=CCC(=O)N(C)[CH-]C#N, 15.442
- acetyl: C=CCC(=O)N(C)CC(C)=O, C=CCC(=O)N(C)[CH-]C(C)=O, 15.482
- methylsulfonyl: C=CCC(=O)N(C)CS(C)(=O)=O, C=CCC(=O)N(C)[CH-]S(C)(=O)=O, 15.446
- carboxy: C=CCC(=O)N(C)CC(=O)O, C=CCC(=O)N(C)[CH-]C(=O)O, 15.347
- formyl: C=CCC(=O)N(C)CC=O, C=CCC(=O)N(C)[CH-]C=O, 15.073

**Proton affinity**

substituent: molecule | product | proton affinity (eV)
- ethynyl: 2-ethynylpyridine, C#Cc1ccccn1 | C#Cc1cccc[nH+]1 | 9.654
- aminomethyl: 2-aminomethylpyridine, NCc1ccccn1 | NCc1cccc[nH+]1 | 10.156
- methylsulfonyl: 2-methylsulfonylpyridine, CS(=O)(=O)c1ccccn1 | CS(=O)(=O)c1cccc[nH+]1 | 9.319
- H: pyridine, c1ccncc1 | c1cc[nH+]cc1 | 9.636
- dimethylamino: 2-dimethylaminopyridine, CN(C)c1ccccn1 | CN(C)c1cccc[nH+]1 | 10.102
- ethyl: 2-ethylpyridine, CCc1ccccn1 | CCc1cccc[nH+]1 | 9.855
- formyl: 2-formylpyridine, O=Cc1ccccn1 | O=Cc1cccc[nH+]1 | 9.439
- fluoro: 2-fluoropyridine, Fc1ccccn1 | Fc1cccc[nH+]1 | 9.164
- mercapto: 2-mercaptopyridine, Sc1ccccn1 | Sc1cccc[nH+]1 | 9.535
- carboxy: 2-carboxypyridine, O=C(O)c1ccccn1 | O=C(O)c1cccc[nH+]1 | 9.463
- cyclopropyl: 2-cyclopropylpyridine, c1ccc(C2CC2)nc1 | c1ccc(C2CC2)[nH+]c1 | 9.941
- hydroxymethyl: 2-hydroxymethylpyridine, OCc1ccccn1 | OCc1cccc[nH+]1 | 9.866
- isopropyl: 2-isopropylpyridine, CC(C)c1ccccn1 | CC(C)c1cccc[nH+]1 | 9.887
- carbamoyl: 2-carbamoylpyridine, NC(=O)c1ccccn1 | NC(=O)c1cccc[nH+]1 | 9.535
- methoxycarbonyl: 2-methoxycarbonylpyridine, COC(=O)c1ccccn1 | COC(=O)c1cccc[nH+]1 | 9.774
- bromo: 2-bromopyridine, Brc1ccccn1 | Brc1cccc[nH+]1 | 9.389
- hydroxy: 2-hydroxypyridine, Oc1ccccn1 | Oc1cccc[nH+]1 | 9.465
- benzyl: 2-benzylpyridine, c1ccc(Cc2ccccn2)cc1 | c1ccc(Cc2cccc[nH+]2)cc1 | 10.056
- chloro: 2-chloropyridine, Clc1ccccn1 | Clc1cccc[nH+]1 | 9.350
- vinyl: 2-vinylpyridine, C=Cc1ccccn1 | C=Cc1cccc[nH+]1 | 9.766
- methoxy: 2-methoxypyridine, COc1ccccn1 | COc1cccc[nH+]1 | 9.681
- acetyl: 2-acetylpyridine, CC(=O)c1ccccn1 | CC(=O)c1cccc[nH+]1 | 9.629
- acetoxy: 2-acetoxypyridine, CC(=O)Oc1ccccn1 | CC(=O)Oc1cccc[nH+]1 | 9.754
- amino: 2-aminopyridine, Nc1ccccn1 | Nc1cccc[nH+]1 | 9.829
- tert-butyl: 2-tert-butylpyridine, CC(C)(C)c1ccccn1 | CC(C)(C)c1cccc[nH+]1 | 9.949
- methylthio: 2-methylthiopyridine, CSc1ccccn1 | CSc1cccc[nH+]1 | 9.710
- trifluoromethyl: 2-trifluoromethylpyridine, FC(F)(F)c1ccccn1 | FC(F)(F)c1cccc[nH+]1 | 9.185
- cyano: 2-cyanopyridine, N#Cc1ccccn1 | N#Cc1cccc[nH+]1 | 9.031
- nitro: 2-nitropyridine, O=[N+]([O-])c1ccccn1 | O=[N+]([O-])c1cccc[nH+]1 | 9.040
- phenyl: 2-phenylpyridine, c1ccc(-c2ccccn2)cc1 | c1ccc(-c2cccc[nH+]2)cc1 | 9.912